Vibrations (calculated, gas phase, harmonic)

**CO[C@@H]1C[C@@H]2CNC[C@@H](CO[C@@]3(F)C[C@@H](N)[C@@]3(C#N)SC)[C@H]2C1, C16H26FN3O2S**

Harmonic vibrations (cm^-1): 17, 35, 40, 54, 74, 88, 109, 121, 125, 129, 142, 165, 173, 182, 196, 211, 219, 234, 253, 263, 277, 297, 318, 323, 340, 358, 363, 390, 403, 440, 457, 473, 491, 509, 520, 554, 576, 589, 648, 667, 686, 727, 731, 774, 815, 824, 828, 846, 865, 893, 897, 926, 932, 950, 958, 984, 990, 995, 1003, 1016, 1028, 1041, 1041, 1067, 1083, 1099, 1118, 1125, 1136, 1149, 1153, 1159, 1168, 1180, 1185, 1187, 1199, 1217, 1226, 1244, 1251, 1270, 1272, 1280, 1292, 1298, 1314, 1327, 1335, 1339, 1341, 1356, 1357, 1363, 1372, 1390, 1401, 1403, 1415, 1432, 1448, 1472, 1476, 1479, 1484, 1484, 1491, 1494, 1502, 1502, 1504, 1518, 1518, 1650, 2278, 2985, 2997, 2998, 3009, 3013, 3022, 3034, 3040, 3045, 3052, 3054, 3054, 3080, 3087, 3099, 3100, 3101, 3110, 3111, 3137, 3148, 3163, 3166, 3509, 3519, 3604
Zero-point energy: 262.5 kcal/mol
Entropy at 298.15 K (vibrations below 60 cm^-1 counted as 60): 670.4 J/(mol K)
Rotational constants (GHz): 0.479, 0.127, 0.119

**CC[C@@]12CNCC[C@@]1(C(N)=O)NCC[C@@H]2[C@@](O)(Cl)n1cncn1, C14H23ClN6O2**

Harmonic vibrations (cm^-1): 30, 63, 87, 99, 113, 131, 148, 163, 176, 188, 214, 222, 236, 245, 257, 281, 298, 319, 338, 346, 355, 367, 382, 388, 407, 419, 429, 443, 455, 503, 533, 550, 571, 594, 635, 660, 665, 691, 701, 710, 754, 778, 786, 797, 817, 820, 839, 884, 889, 895, 902, 908, 935, 961, 970, 982, 1006, 1020, 1035, 1049, 1062, 1072, 1086, 1105, 1118, 1122, 1143, 1160, 1164, 1169, 1176, 1194, 1211, 1219, 1228, 1242, 1254, 1272, 1290, 1298, 1315, 1328, 1334, 1338, 1358, 1364, 1373, 1376, 1387, 1390, 1393, 1411, 1424, 1434, 1439, 1463, 1479, 1487, 1490, 1500, 1507, 1510, 1513, 1518, 1533, 1536, 1540, 1577, 1710, 2978, 3026, 3044, 3046, 3053, 3054, 3065, 3069, 3078, 3086, 3100, 3113, 3119, 3121, 3128, 3144, 3267, 3300, 3358, 3539, 3554, 3568, 3723
Zero-point energy: 245.3 kcal/mol
Entropy at 298.15 K (vibrations below 60 cm^-1 counted as 60): 598.8 J/(mol K)
Rotational constants (GHz): 0.380, 0.233, 0.200

**CC[C@@]12CNCC[C@@]1(C(N)=O)NCC[C@H]2[C@@](O)(Cl)n1cncn1, C14H23ClN6O2**

Harmonic vibrations (cm^-1): 51, 53, 59, 85, 93, 123, 147, 155, 165, 173, 190, 215, 221, 235, 259, 289, 301, 304, 326, 335, 344, 354, 365, 381, 394, 405, 424, 425, 454, 509, 516, 539, 556, 565, 602, 640, 660, 670, 687, 688, 740, 770, 772, 788, 814, 823, 834, 871, 874, 894, 908, 910, 936, 956, 972, 986, 1018, 1023, 1025, 1046, 1058, 1069, 1074, 1096, 1110, 1118, 1151, 1160, 1169, 1177, 1189, 1196, 1202, 1214, 1228, 1244, 1258, 1276, 1281, 1307, 1321, 1323, 1338, 1348, 1350, 1362, 1370, 1375, 1385, 1394, 1403, 1412, 1413, 1434, 1440, 1461, 1477, 1484, 1488, 1500, 1503, 1506, 1510, 1516, 1531, 1540, 1543, 1573, 1739, 2984, 3033, 3041, 3046, 3051, 3057, 3071, 3075, 3083, 3083, 3097, 3112, 3117, 3135, 3146, 3161, 3272, 3277, 3537, 3548, 3580, 3659, 3732
Zero-point energy: 245.1 kcal/mol
Entropy at 298.15 K (vibrations below 60 cm^-1 counted as 60): 613.5 J/(mol K)
Rotational constants (GHz): 0.416, 0.204, 0.177

**CC[C@@]12CNCC[C@@]1(C(N)=O)NCC[C@H]2[C@](O)(Cl)n1cncn1, C14H23ClN6O2**

Harmonic vibrations (cm^-1): 34, 64, 78, 96, 104, 130, 148, 158, 167, 176, 206, 210, 223, 238, 255, 280, 295, 308, 314, 330, 350, 355, 364, 378, 380, 406, 424, 434, 461, 501, 506, 531, 553, 566, 600, 636, 654, 669, 684, 689, 738, 760, 772, 787, 810, 818, 831, 866, 882, 895, 908, 912, 938, 959, 971, 988, 1019, 1022, 1027, 1048, 1055, 1068, 1078, 1095, 1113, 1119, 1150, 1162, 1168, 1178, 1191, 1194, 1199, 1214, 1232, 1246, 1262, 1275, 1280, 1306, 1319, 1321, 1338, 1351, 1356, 1360, 1368, 1379, 1386, 1392, 1407, 1412, 1414, 1433, 1438, 1461, 1478, 1485, 1490, 1500, 1504, 1508, 1512, 1519, 1534, 1541, 1548, 1572, 1740, 2990, 3033, 3034, 3044, 3050, 3060, 3074, 3077, 3085, 3089, 3096, 3115, 3119, 3129, 3138, 3153, 3274, 3278, 3535, 3546, 3580, 3674, 3734
Zero-point energy: 245.1 kcal/mol
Entropy at 298.15 K (vibrations below 60 cm^-1 counted as 60): 608.0 J/(mol K)
Rotational constants (GHz): 0.394, 0.220, 0.190